**Proton affinities of COCNC(=O)c1cccc(OC)c1, computed (isolated molecules, 298.15 K, ±2 kJ/mol)**

| ion formed | atom | proton affinity (kJ/mol) |
| --- | --- | --- |
| COCNC(=[OH+])c1cccc(OC)c1 | O | 919 |
| COCNC(=O)c1cccc([OH+]C)c1 | O | 776 |